Reaction enthalpies from bond strengths (computed, isolated molecules, 298.15 K, bond dissociation enthalpies in kJ/mol, machine-learned potential, ±2 kJ/mol)

OC1CC1C=CBr + C → CO + BrC=CC1CC1: ΔH 26 kJ/mol
  broken: O-C in OC1CC1C=CBr 430, C-H in C 438
  formed: O-C in CO 384, C-H in BrC=CC1CC1 458

OC1CC1C=CS + CCl → CO + SC=CC1CC1Cl: ΔH 13 kJ/mol
  broken: O-C in OC1CC1C=CS 431, C-Cl in CCl 350
  formed: O-C in CO 384, C-Cl in SC=CC1CC1Cl 384